Calculated geometry and vibrations (gas phase, Å, at the energy minimum)

O=[N+]([O-])[C@]12CCN[C@H]1CNC[C@@H]2/C=N/C1CCCCC1, C14H24N4O2:

Vibrational wavenumbers, cm⁻¹: 21, 38, 46, 66, 83, 110, 120, 156, 176, 195, 226, 234, 244, 281, 304, 345, 370, 382, 391, 397, 434, 440, 465, 487, 504, 538, 561, 611, 668, 686, 726, 744, 788, 799, 816, 838, 852, 861, 866, 898, 911, 923, 935, 942, 952, 968, 981, 984, 1014, 1045, 1052, 1066, 1069, 1078, 1093, 1102, 1111, 1123, 1127, 1148, 1170, 1178, 1186, 1196, 1212, 1232, 1246, 1273, 1284, 1289, 1294, 1298, 1309, 1333, 1337, 1339, 1353, 1363, 1371, 1373, 1379, 1383, 1387, 1388, 1390, 1394, 1403, 1413, 1420, 1444, 1483, 1487, 1491, 1491, 1493, 1498, 1502, 1510, 1512, 1530, 1601, 1720, 2936, 2945, 2988, 2992, 3004, 3017, 3018, 3025, 3028, 3034, 3041, 3054, 3074, 3076, 3078, 3081, 3086, 3087, 3097, 3108, 3118, 3168, 3503, 3526
Zero-point energy: 243.6 kcal/mol
Entropy at 298.15 K (vibrations below 60 cm^-1 counted as 60): 568.6 J/(mol K)
Rotational constants (GHz): 0.721, 0.188, 0.182

44
C14H24N4O2
C 0.75 0.94 2.12
H 3.79 2.07 -0.73
H 2.04 -0.97 1.04
C 1.50 1.03 0.78
H 2.76 0.10 -1.70
H -1.65 0.07 -2.67
H 1.74 0.76 4.07
O 0.08 2.82 0.23
C -2.75 -1.55 0.17
H 1.61 2.42 3.45
H 0.69 -1.90 -0.99
N -0.62 -0.47 -0.27
N 4.18 0.11 -0.18
H 0.42 -0.09 2.28
H -5.00 -0.35 -0.97
H -3.32 -1.70 -3.12
C 0.53 -0.98 -0.42
H -3.71 -3.11 -0.96
H -4.07 -0.12 -3.25
C -1.74 -1.14 -0.90
H 2.60 2.83 1.19
H -5.49 -1.72 -1.95
C 2.82 1.75 1.15
C 3.97 1.51 0.18
N 0.80 1.94 -0.21
N 3.06 1.20 2.48
H -4.71 -2.44 0.31
H -3.03 -0.65 0.73
C -3.99 -2.18 -0.46
H 3.14 -1.48 -1.02
C 2.97 -0.44 -0.77
H -2.65 0.72 -1.39
C -2.38 -0.20 -1.91
H -1.41 -2.05 -1.43
C 1.78 1.37 3.17
H 4.89 1.90 0.62
O 1.08 1.80 -1.39
H 4.41 -0.41 0.66
C -4.63 -1.24 -1.48
C 1.76 -0.36 0.17
C -3.62 -0.82 -2.55
H 3.81 1.69 2.94
H -0.13 1.57 2.12
H -2.28 -2.24 0.87

O=[N+]([O-])[C@]12CCS[C@H](Nc3ccccn3)[C@H]1CCOC2, C13H17N3O3S:

Vibrational wavenumbers, cm⁻¹: 15, 39, 43, 62, 97, 132, 151, 172, 200, 210, 225, 253, 299, 327, 342, 359, 395, 406, 412, 429, 448, 484, 492, 518, 537, 573, 601, 629, 655, 684, 705, 741, 746, 784, 810, 818, 853, 865, 871, 894, 906, 927, 954, 980, 1000, 1002, 1005, 1022, 1028, 1062, 1067, 1086, 1120, 1122, 1144, 1152, 1161, 1168, 1182, 1218, 1242, 1250, 1260, 1268, 1298, 1306, 1325, 1334, 1348, 1357, 1359, 1376, 1378, 1388, 1396, 1410, 1427, 1453, 1481, 1489, 1491, 1493, 1520, 1522, 1537, 1607, 1626, 1653, 3003, 3012, 3040, 3060, 3067, 3077, 3094, 3115, 3116, 3118, 3122, 3138, 3175, 3182, 3200, 3221, 3612
Zero-point energy: 189.5 kcal/mol
Entropy at 298.15 K (vibrations below 60 cm^-1 counted as 60): 553.1 J/(mol K)
Rotational constants (GHz): 0.628, 0.202, 0.180

37
C13H17N3O3S
O 2.59 -3.01 2.36
C -3.31 1.36 -1.63
H -0.23 -0.21 -0.90
H 0.27 -2.43 -0.52
H -0.88 0.63 1.77
H -1.59 -1.32 0.43
N 2.27 -1.85 2.19
H 3.63 -0.83 0.30
N -2.09 1.05 -1.16
C 2.55 -1.10 -1.53
H 1.64 0.57 1.37
H -3.22 4.73 -1.53
H 0.60 2.48 -0.17
C 0.53 0.41 -0.44
C 0.67 -2.61 0.49
C -0.29 -0.29 1.83
O -0.38 -2.67 1.42
C -1.65 3.40 -0.94
N -0.05 1.72 -0.30
C 2.88 -1.51 -0.11
H -3.94 0.52 -1.90
S 1.91 0.59 -1.61
C -1.15 -1.47 1.42
H 3.30 -2.52 -0.10
H 1.85 -1.78 -2.00
H -1.95 -1.63 2.13
C -1.28 2.05 -0.83
H 0.03 -0.41 2.86
O 2.46 -0.95 2.99
H 1.17 -3.57 0.50
C -3.77 2.66 -1.78
C -2.91 3.70 -1.42
C 0.95 -0.14 0.93
H -4.76 2.85 -2.16
C 1.66 -1.50 0.82
H 3.46 -1.10 -2.13
H -0.95 4.18 -0.66

O=[N+]([O-])[C@]12CCS[C@@H](Nc3ccccn3)[C@@H]1CCOC2, C13H17N3O3S:

Vibrational wavenumbers, cm⁻¹: 30, 33, 39, 61, 100, 126, 160, 166, 195, 198, 213, 288, 304, 306, 345, 360, 385, 412, 415, 429, 456, 498, 516, 544, 555, 572, 611, 630, 645, 686, 703, 745, 751, 770, 788, 806, 854, 865, 872, 887, 913, 936, 980, 980, 1000, 1002, 1004, 1029, 1046, 1066, 1082, 1105, 1113, 1140, 1157, 1160, 1172, 1178, 1179, 1214, 1228, 1258, 1260, 1267, 1298, 1307, 1322, 1332, 1339, 1349, 1356, 1372, 1384, 1385, 1398, 1408, 1426, 1468, 1475, 1483, 1487, 1494, 1497, 1511, 1542, 1604, 1628, 1648, 2984, 2986, 2995, 3050, 3052, 3073, 3104, 3115, 3120, 3126, 3138, 3144, 3175, 3193, 3216, 3221, 3558
Zero-point energy: 189.5 kcal/mol
Entropy at 298.15 K (vibrations below 60 cm^-1 counted as 60): 552.9 J/(mol K)
Rotational constants (GHz): 0.645, 0.192, 0.175

37
C13H17N3O3S
C -1.99 0.62 0.45
C 0.70 -2.44 1.09
N 0.24 -1.13 1.13
H -3.87 1.65 0.79
C 2.01 1.53 -1.39
H 0.41 -0.72 2.04
H -0.16 1.45 1.17
H -2.50 2.31 1.71
C 0.90 -3.14 -0.11
H 0.05 -0.75 -0.89
O -2.64 2.85 -0.28
H 1.37 3.03 0.01
S 2.14 0.22 -0.15
H 1.48 -5.01 -0.95
H -0.94 3.65 0.58
C 0.37 -0.24 0.02
H -2.08 -0.07 1.29
C 1.05 2.63 -0.95
C -0.52 0.99 0.24
H -1.27 4.05 -1.12
H 1.71 1.11 -2.35
H 1.87 -6.06 1.30
N -0.83 1.70 -2.19
O -1.06 0.52 -2.41
N 0.91 -2.99 2.29
H -2.39 0.13 -0.43
C 1.32 -4.26 2.33
H 1.48 -4.66 3.32
H 1.04 3.44 -1.68
C 1.32 -4.45 -0.04
C -0.38 2.12 -0.79
C -2.80 1.87 0.75
H 0.74 -2.66 -1.07
O -0.90 2.58 -3.02
C -1.31 3.26 -0.38
C 1.53 -5.04 1.20
H 3.01 1.93 -1.50

O=[N+]([O-])[C@]12CSC[C@H](B(O)O)[C@@]1(F)CS2, C6H9BFNO4S2:

Vibrational wavenumbers, cm⁻¹: 42, 59, 78, 117, 145, 167, 186, 207, 220, 260, 283, 296, 325, 352, 378, 412, 440, 495, 520, 580, 612, 635, 661, 691, 706, 720, 758, 792, 807, 819, 857, 874, 900, 980, 1010, 1015, 1034, 1045, 1081, 1106, 1122, 1149, 1189, 1220, 1232, 1256, 1273, 1304, 1321, 1361, 1382, 1392, 1457, 1458, 1463, 1480, 1610, 3038, 3048, 3051, 3093, 3126, 3127, 3169, 3753, 3845
Zero-point energy: 106.6 kcal/mol
Entropy at 298.15 K (vibrations below 60 cm^-1 counted as 60): 494.9 J/(mol K)
Rotational constants (GHz): 0.675, 0.469, 0.391

24
C6H9BFNO4S2
O -0.99 -2.50 0.15
H -0.87 2.66 1.43
H 3.05 0.46 -0.42
H -1.76 1.15 1.11
S 1.91 1.93 1.21
H -2.04 0.05 -0.91
H -0.89 -1.95 0.94
O -0.66 -0.75 2.37
C 0.08 -0.46 -1.11
N 0.11 0.21 2.45
H 1.88 1.57 -1.21
O 0.59 0.64 3.48
H 0.73 -0.44 -2.00
H -1.35 0.44 -2.48
S -0.97 2.16 -0.89
H -0.86 -3.55 -1.99
C -1.14 0.43 -1.41
C 2.10 0.97 -0.33
C 0.95 0.02 0.04
C -0.88 1.74 0.85
C 0.39 0.95 1.17
F 1.53 -1.08 0.66
O -0.47 -2.69 -2.13
B -0.45 -1.96 -0.97